## Effects of one substituent (calculated, isolated molecules, 298.15 K, ±0.02 eV)

### Bond dissociation enthalpy

substituent,molecule,product,bond dissociation enthalpy (eV)
tert-butyl,CC(C)(C)CC=C=CC1CCC1,CC(C)(C)C[C]=C=CC1CCC1 + [H],3.718
H,CC=C=CC1CCC1,C[C]=C=CC1CCC1 + [H],3.751
hydroxymethyl,OCCC=C=CC1CCC1,OCC[C]=C=CC1CCC1 + [H],3.783
methoxy,COCC=C=CC1CCC1,COC[C]=C=CC1CCC1 + [H],3.862
4-methoxyphenyl,COc1ccc(CC=C=CC2CCC2)cc1,COc1ccc(C[C]=C=CC2CCC2)cc1 + [H],3.882

substituent,molecule,product,bond dissociation enthalpy (eV)
propynyl,CC#CCC(=O)CCOC,CC#CCC(=O)[CH]COC + [H],4.012
H,COCCC(C)=O,COC[CH]C(C)=O + [H],4.034
methyl,CCC(=O)CCOC,CCC(=O)[CH]COC + [H],4.045
hydroxy,COCCC(=O)CO,COC[CH]C(=O)CO + [H],4.049
4-(trifluoromethyl)phenyl,COCCC(=O)Cc1ccc(C(F)(F)F)cc1,COC[CH]C(=O)Cc1ccc(C(F)(F)F)cc1 + [H],4.070

### Proton affinity

substituent,molecule,product,proton affinity (eV)
carbamoyl,NC(=O)c1ccc(Br)nc1,NC(=O)c1ccc(Br)[nH+]c1,9.297
vinyl,C=Cc1ccc(Br)nc1,C=Cc1ccc(Br)[nH+]c1,9.481
ethyl,CCc1ccc(Br)nc1,CCc1ccc(Br)[nH+]c1,9.561
phenyl,Brc1ccc(-c2ccccc2)cn1,Brc1ccc(-c2ccccc2)c[nH+]1,9.572
tert-butyl,CC(C)(C)c1ccc(Br)nc1,CC(C)(C)c1ccc(Br)[nH+]c1,9.648